## Computed bond dissociation enthalpy by substituent (gas phase, 298.15 K, ±2 kJ/mol)

substituent,molecule,product,bond dissociation enthalpy (kJ/mol)
2-oxopropyl,COCNC(=O)NCC(C)=O,COC[N]C(=O)NCC(C)=O + [H],434
benzyl,COCNC(=O)NCc1ccccc1,COC[N]C(=O)NCc1ccccc1 + [H],435
ethyl,CCNC(=O)NCOC,CCNC(=O)[N]COC + [H],436
propargyl,C#CCNC(=O)NCOC,C#CCNC(=O)[N]COC + [H],438
aminomethyl,COCNC(=O)NCN,COC[N]C(=O)NCN + [H],438
chloromethyl,COCNC(=O)NCCl,COC[N]C(=O)NCCl + [H],441
H,COCNC(N)=O,COC[N]C(N)=O + [H],442
silyl,COCNC(=O)N[SiH3],COC[N]C(=O)N[SiH3] + [H],443
carboxymethyl,COCNC(=O)NCC(=O)O,COC[N]C(=O)NCC(=O)O + [H],445
cyanomethyl,COCNC(=O)NCC#N,COC[N]C(=O)NCC#N + [H],446